# Conformers (computed, isolated molecules, atoms numbered as in the SMILES, hydrogens last, ±0.4 kJ/mol)

## C=C[C@@H](N/C=C\c1ccccc1)[S@](C)=O

conformer,shape,relative energy (kJ/mol)
1,C1-C2-C3-N4 127°; C2-C3-N4-C5 -170°; C3-N4-C5-C6 -147°; C5-C6-C7-C8 44°; C2-C3-S13-C14 53°,0.00
2,C1-C2-C3-N4 146°; C2-C3-N4-C5 -70°; C3-N4-C5-C6 -146°; C5-C6-C7-C8 37°; C2-C3-S13-C14 -56°; hydrogen bond N4-H···O15 2.17 Å,1.51
3,C1-C2-C3-N4 -8°; C2-C3-N4-C5 -78°; C3-N4-C5-C6 -146°; C5-C6-C7-C8 39°; C2-C3-S13-C14 -59°; hydrogen bond N4-H···O15 2.17 Å,1.88
4,C1-C2-C3-N4 157°; C2-C3-N4-C5 -175°; C3-N4-C5-C6 -154°; C5-C6-C7-C8 -41°; C2-C3-S13-C14 -73°,3.69
5,C1-C2-C3-N4 127°; C2-C3-N4-C5 -163°; C3-N4-C5-C6 50°; C5-C6-C7-C8 31°; C2-C3-S13-C14 51°,4.70

## C=C[C@@H](N/C=C/c1ccco1)C(=C)C

conformer,shape,relative energy (kJ/mol)
1,C1-C2-C3-N4 115°; C2-C3-N4-C5 -166°; C3-N4-C5-C6 -14°; C5-C6-C7-C8 179°; C2-C3-C12-C13 96°,0.00
2,C1-C2-C3-N4 -15°; C2-C3-N4-C5 -180°; C3-N4-C5-C6 151°; C5-C6-C7-C8 180°; C2-C3-C12-C13 108°,2.48
3,C1-C2-C3-N4 -2°; C2-C3-N4-C5 -72°; C3-N4-C5-C6 156°; C5-C6-C7-C8 -178°; C2-C3-C12-C13 -20°,3.21
4,C1-C2-C3-N4 127°; C2-C3-N4-C5 -62°; C3-N4-C5-C6 -148°; C5-C6-C7-C8 -179°; C2-C3-C12-C13 124°,5.47

## C=C[C@@H](N/C=C\c1ccco1)C(=C)C

conformer,shape,relative energy (kJ/mol)
1,C1-C2-C3-N4 -12°; C2-C3-N4-C5 179°; C3-N4-C5-C6 157°; C5-C6-C7-C8 -179°; C2-C3-C12-C13 109°,0.00
2,C1-C2-C3-N4 -142°; C2-C3-N4-C5 -170°; C3-N4-C5-C6 -152°; C5-C6-C7-C8 179°; C2-C3-C12-C13 106°,0.31
3,C1-C2-C3-N4 124°; C2-C3-N4-C5 -170°; C3-N4-C5-C6 157°; C5-C6-C7-C8 -180°; C2-C3-C12-C13 -101°,2.81
4,C1-C2-C3-N4 127°; C2-C3-N4-C5 -59°; C3-N4-C5-C6 -155°; C5-C6-C7-C8 180°; C2-C3-C12-C13 122°,3.74
5,C1-C2-C3-N4 -13°; C2-C3-N4-C5 -71°; C3-N4-C5-C6 -156°; C5-C6-C7-C8 180°; C2-C3-C12-C13 113°,3.94